# Effects of one substituent (computed, isolated molecules)

## Length of the C-O bond

{"substituent": "dimethylphosphino", "molecule": "CP(C)N(CO)C(=O)O", "length_of_the_c_o_bond_angstrom": 1.344}
{"substituent": "H", "molecule": "O=C(O)NCO", "length_of_the_c_o_bond_angstrom": 1.348}
{"substituent": "2-oxopropyl", "molecule": "CC(=O)CN(CO)C(=O)O", "length_of_the_c_o_bond_angstrom": 1.344}
{"substituent": "4-fluorophenyl", "molecule": "O=C(O)N(CO)c1ccc(F)cc1", "length_of_the_c_o_bond_angstrom": 1.345}
{"substituent": "phenyl", "molecule": "O=C(O)N(CO)c1ccccc1", "length_of_the_c_o_bond_angstrom": 1.345}
{"substituent": "nitro", "molecule": "O=C(O)N(CO)[N+](=O)[O-]", "length_of_the_c_o_bond_angstrom": 1.310}
{"substituent": "4-aminophenyl", "molecule": "Nc1ccc(N(CO)C(=O)O)cc1", "length_of_the_c_o_bond_angstrom": 1.346}
{"substituent": "methoxymethyl", "molecule": "COCN(CO)C(=O)O", "length_of_the_c_o_bond_angstrom": 1.351}

{"substituent": "H", "molecule": "CS(=O)(=O)NC(=O)O", "length_of_the_c_o_bond_angstrom": 1.345}
{"substituent": "amino", "molecule": "CS(=O)(=O)N(N)C(=O)O", "length_of_the_c_o_bond_angstrom": 1.318}
{"substituent": "4-aminophenyl", "molecule": "CS(=O)(=O)N(C(=O)O)c1ccc(N)cc1", "length_of_the_c_o_bond_angstrom": 1.323}
{"substituent": "nitro", "molecule": "CS(=O)(=O)N(C(=O)O)[N+](=O)[O-]", "length_of_the_c_o_bond_angstrom": 1.319}
{"substituent": "acetamido", "molecule": "CC(=O)NN(C(=O)O)S(C)(=O)=O", "length_of_the_c_o_bond_angstrom": 1.316}
{"substituent": "aminomethyl", "molecule": "CS(=O)(=O)N(CN)C(=O)O", "length_of_the_c_o_bond_angstrom": 1.324}

## Length of the C-Si bond

{"substituent": "allyl", "molecule": "C=CCC[SiH2]N(C)C", "length_of_the_c_si_bond_angstrom": 1.866}
{"substituent": "trimethylsilyl", "molecule": "CN(C)[SiH2]C[Si](C)(C)C", "length_of_the_c_si_bond_angstrom": 1.857}
{"substituent": "amino", "molecule": "CN(C)[SiH2]CN", "length_of_the_c_si_bond_angstrom": 1.870}
{"substituent": "propynyl", "molecule": "CC#CC[SiH2]N(C)C", "length_of_the_c_si_bond_angstrom": 1.887}
{"substituent": "trifluoromethoxy", "molecule": "CN(C)[SiH2]COC(F)(F)F", "length_of_the_c_si_bond_angstrom": 1.890}
{"substituent": "H", "molecule": "C[SiH2]N(C)C", "length_of_the_c_si_bond_angstrom": 1.860}
{"substituent": "ethyl", "molecule": "CCC[SiH2]N(C)C", "length_of_the_c_si_bond_angstrom": 1.871}